Bond dissociation enthalpies, calculated (isolated molecules, 298.15 K, ±1.9 kJ/mol)

**NS(=O)(=O)CCCO**

bond	radicals formed	bond dissociation enthalpy (kJ/mol)
C-S	N[S](=O)=O + [CH2]CCO	326
N-S	amino radical ([NH2]) + O=[S](=O)CCCO	328
C-C	[CH2]CS(N)(=O)=O + [CH2]O	369
C-H	NS(=O)(=O)CC[CH]O + hydrogen atom ([H])	397
C-C	[CH2]S(N)(=O)=O + [CH2]CO	398
C-O	[CH2]CCS(N)(=O)=O + hydroxyl radical ([OH])	404
C-H	NS(=O)(=O)C[CH]CO + hydrogen atom ([H])	412
C-H	NS(=O)(=O)[CH]CCO + hydrogen atom ([H])	418
O-H	NS(=O)(=O)CCC[O] + hydrogen atom ([H])	448
N-H	[NH]S(=O)(=O)CCCO + hydrogen atom ([H])	448

**NS(=O)(=O)CCO**

bond	radicals formed	bond dissociation enthalpy (kJ/mol)
C-S	N[S](=O)=O + [CH2]CO	323
N-S	amino radical ([NH2]) + O=[S](=O)CCO	328
C-C	[CH2]S(N)(=O)=O + [CH2]O	382
C-H	NS(=O)(=O)C[CH]O + hydrogen atom ([H])	391
C-O	[CH2]CS(N)(=O)=O + hydroxyl radical ([OH])	398
C-H	NS(=O)(=O)[CH]CO + hydrogen atom ([H])	428
N-H	[NH]S(=O)(=O)CCO + hydrogen atom ([H])	445
O-H	NS(=O)(=O)CC[O] + hydrogen atom ([H])	451

**NS(=O)(=O)CCc1ccccc1**

bond	radicals formed	bond dissociation enthalpy (kJ/mol)
C-S	N[S](=O)=O + [CH2]Cc1ccccc1	320
N-S	amino radical ([NH2]) + O=[S](=O)CCc1ccccc1	326
C-C	[CH2]S(N)(=O)=O + benzyl radical ([CH2]c1ccccc1)	340
C-H	NS(=O)(=O)C[CH]c1ccccc1 + hydrogen atom ([H])	371
C-H	NS(=O)(=O)[CH]Cc1ccccc1 + hydrogen atom ([H])	422
C-C	[CH2]CS(N)(=O)=O + phenyl radical ([c]1ccccc1)	431
N-H	[NH]S(=O)(=O)CCc1ccccc1 + hydrogen atom ([H])	445
C-H	NS(=O)(=O)CCc1[c]cccc1 + hydrogen atom ([H])	471
C-H	NS(=O)(=O)CCc1c[c]ccc1 + hydrogen atom ([H])	472
C-H	NS(=O)(=O)CCc1cc[c]cc1 + hydrogen atom ([H])	474

**NS(=O)(=O)CO**

bond	radicals formed	bond dissociation enthalpy (kJ/mol)
C-S	N[S](=O)=O + [CH2]O	298
N-S	amino radical ([NH2]) + O=[S](=O)CO	324
C-H	NS(=O)(=O)[CH]O + hydrogen atom ([H])	394
C-O	[CH2]S(N)(=O)=O + hydroxyl radical ([OH])	402
N-H	[NH]S(=O)(=O)CO + hydrogen atom ([H])	449
O-H	NS(=O)(=O)C[O] + hydrogen atom ([H])	455